## Reaction energies (computed, gas phase, 298.15 K, ±0.7 kcal/mol)

reaction	type	heat of reaction (kcal/mol)
COC(=O)CN=CCS(C)(=O)=O + hydrogen, [H][H] = COC(=O)CNCCS(C)(=O)=O	hydrogenation of the C=N bond	-20.5
COC(=O)CN=CCS(C)(=O)=O + methane, C = C=NCC(=O)OC + CCS(C)(=O)=O	exchange of groups with methane	9.7
COC(=O)CN=CCS(C)(=O)=O + chlorine, ClCl = CS(=O)(=O)CC=NCC(=O)OCCl + hydrogen chloride, Cl	chlorination of a saturated carbon	-26.0
COC(=O)CN=CCS(C)(=O)=O + water, O = methanol, CO + CS(=O)(=O)CC=NCC(=O)O	hydrolysis of the C(=O)-O bond	5.3
COC(=O)CN=CCS(C)(=O)=O + chlorine, ClCl = COC(=O)C(Cl)N=CCS(C)(=O)=O + hydrogen chloride, Cl	chlorination of a saturated carbon	-27.8
COC(=O)CN=CCS(C)(=O)=O + methane, C = CN=CCS(C)(=O)=O + methyl acetate, COC(C)=O	exchange of groups with methane	2.6